Geometry and vibrations, calculated (isolated molecules, Å, at the energy minimum):

Nc1ccc(/C(=C\c2ccncc2)C2CC2)cc1, C16H16N2:

34
C16H16N2
H -5.3941 0.0705 0.2814
C -2.0384 0.4589 0.5777
C -4.3632 -0.1647 0.5144
H 1.6716 -4.3724 -2.1901
C 2.0573 -0.5181 -0.0394
H 3.0327 -4.1546 -1.2592
H 3.5195 -2.0842 -0.1181
N 2.3600 -3.7151 -1.8643
C 0.1065 -0.8306 -1.3880
C -2.8681 -1.6712 1.3180
C 1.0590 3.6718 0.6773
C 1.2793 2.3698 -0.0322
H 0.0380 -2.6281 -2.5499
C 1.8328 -2.5214 -1.3732
N -4.1391 -1.3800 1.0192
H 1.4393 4.5617 0.2003
H 1.7616 2.1537 2.1220
H -1.2994 2.4855 0.5428
C -0.9866 1.4634 0.3659
C 0.8149 -0.0481 -0.4718
H 1.8663 2.4202 -0.9402
H 3.1043 2.9108 1.1413
C 2.0513 2.6905 1.2305
C 0.2894 1.2588 -0.0139
C -3.3667 0.7758 0.2883
H 2.6376 0.0726 0.6560
C -1.8019 -0.8061 1.1219
H -2.6955 -2.6524 1.7417
H 0.1435 3.8117 1.2301
C 0.6017 -2.0455 -1.8326
H -0.8020 -1.1118 1.3933
C 2.5568 -1.7384 -0.4727
H -3.6217 1.7457 -0.1178
H -0.8468 -0.4788 -1.7587

Frequencies (harmonic, cm-1): 34, 39, 63, 68, 72, 119, 153, 181, 215, 247, 288, 292, 342, 369, 388, 396, 418, 443, 505, 541, 544, 613, 622, 637, 670, 674, 705, 751, 755, 790, 814, 830, 833, 839, 851, 855, 884, 888, 909, 938, 961, 978, 981, 1003, 1007, 1028, 1044, 1052, 1085, 1090, 1092, 1107, 1129, 1138, 1146, 1198, 1205, 1214, 1229, 1240, 1261, 1272, 1310, 1317, 1349, 1355, 1376, 1426, 1443, 1463, 1470, 1513, 1528, 1557, 1592, 1622, 1642, 1655, 1673, 1679, 3140, 3153, 3157, 3163, 3167, 3170, 3171, 3172, 3188, 3193, 3196, 3205, 3231, 3247, 3570, 3674
Zero-point energy: 740 kJ/mol
Entropy at 298.15 K (vibrations below 60 cm^-1 counted as 60): 527.6 J/(mol K)
Rotational constants (GHz): 0.468, 0.352, 0.219

C#C/C(CCC#N)=N\C, C7H8N2:

17
C7H8N2
C -1.6404 0.1390 0.8674
C 2.1018 0.6218 0.1970
H 2.3563 -0.4237 0.0387
H -1.1137 -1.4644 -2.2954
H -0.8517 -2.7369 -1.1179
C 2.0479 1.2823 -1.1074
H -3.6641 0.5623 1.8031
H -2.0941 -1.4999 -0.8095
N 2.0044 1.8396 -2.1190
H 0.9146 0.3880 1.9737
C -1.1037 -1.6836 -1.2292
H 2.8958 1.0885 0.7782
N -0.0496 -0.8994 -0.6212
C -2.7139 0.3663 1.3706
C -0.3239 -0.0833 0.3161
H 0.4560 1.7717 1.0084
C 0.7785 0.7318 0.9464

Frequencies (harmonic, cm-1): 42, 65, 106, 140, 189, 220, 253, 259, 353, 370, 457, 576, 604, 608, 662, 671, 735, 837, 926, 1004, 1050, 1089, 1127, 1138, 1205, 1223, 1270, 1370, 1401, 1440, 1466, 1477, 1496, 1503, 1691, 2151, 2300, 3028, 3050, 3078, 3095, 3112, 3120, 3133, 3457
Zero-point energy: 350 kJ/mol
Entropy at 298.15 K (vibrations below 60 cm^-1 counted as 60): 411.2 J/(mol K)
Rotational constants (GHz): 2.556, 1.038, 0.878

C#CCC(=O)O[C@@H](C=C)C1CC1, C10H12O2:

24
C10H12O2
H -0.8163 -0.4233 -3.1985
C 2.2054 -2.4052 0.7030
C 0.7891 -0.3882 0.3940
H 1.4129 -2.8984 1.2503
C 1.0205 0.8772 1.1642
H 1.7689 1.5330 0.7390
O -1.8312 -0.3357 -0.2795
H -1.0931 1.0385 1.7967
C 0.9415 0.8091 2.6617
C -1.3191 0.3040 -2.5602
C -2.7426 0.3544 -2.8605
H -4.9542 0.4333 -3.3411
O 0.3114 -0.0558 -0.9386
H 3.1342 -2.9422 0.5795
C -0.1312 1.5193 1.8852
H -0.8467 1.2657 -2.7619
H 0.6944 -0.1481 3.0977
C 2.0400 -1.1819 0.2067
H 1.6412 1.4002 3.2312
H 2.8385 -0.6967 -0.3429
H -0.1543 2.5973 1.9282
H 0.0257 -0.9886 0.8885
C -3.9164 0.3983 -3.1223
C -1.0185 -0.0659 -1.1204

Frequencies (harmonic, cm-1): 24, 54, 61, 74, 93, 100, 176, 199, 270, 297, 309, 348, 385, 411, 461, 542, 587, 653, 661, 680, 730, 782, 838, 878, 918, 938, 951, 954, 957, 985, 1000, 1015, 1032, 1058, 1084, 1134, 1172, 1203, 1210, 1224, 1226, 1236, 1302, 1321, 1341, 1380, 1437, 1455, 1470, 1479, 1520, 1698, 1807, 2191, 3062, 3088, 3102, 3146, 3147, 3154, 3163, 3166, 3235, 3241, 3250, 3466
Zero-point energy: 512 kJ/mol
Entropy at 298.15 K (vibrations below 60 cm^-1 counted as 60): 477.3 J/(mol K)
Rotational constants (GHz): 1.619, 0.512, 0.430

N#CC[C@@H](Br)CS, C4H6BrNS:

13
C4H6BrNS
S -0.4088 2.2325 -0.0655
H -0.2348 -1.7451 1.4034
H -0.0084 -1.3744 -1.0415
H -0.2716 0.0023 1.6732
H -1.7296 2.0917 -0.2265
C 0.1178 -0.7859 1.0308
C 0.0563 0.7614 -1.0080
H 1.1468 0.7866 -1.0516
H -0.3211 0.8364 -2.0244
N 2.7358 -0.7268 1.0584
C 1.5804 -0.7597 1.0770
Br -2.3022 -0.7505 -0.4237
C -0.3605 -0.5685 -0.4015

Frequencies (harmonic, cm-1): 54, 115, 136, 195, 241, 257, 312, 368, 446, 530, 649, 733, 798, 883, 941, 986, 1030, 1113, 1199, 1210, 1262, 1320, 1333, 1380, 1464, 1470, 2296, 2704, 3061, 3080, 3106, 3129, 3136
Zero-point energy: 245 kJ/mol
Entropy at 298.15 K (vibrations below 60 cm^-1 counted as 60): 389.3 J/(mol K)
Rotational constants (GHz): 1.815, 0.943, 0.677